**Reaction enthalpies from bond strengths, computed (isolated molecules, 298.15 K, bond dissociation enthalpies in kcal/mol, from a machine-learned potential, ±0.5 kcal/mol)**

C#CCCN(C=O)CO + C → CCN(C=O)CO + C#CC: ΔH 2.3 kcal/mol
  broken: C-C in C#CCCN(C=O)CO 73.2, C-H in C 104.7
  formed: C-C in CCN(C=O)CO 84.1, C-H in C#CC 91.5

FC1CN1 + OO → OC1NC1F + O: ΔH -66.9 kcal/mol
  broken: C-H in FC1CN1 104.5, O-O in OO 50.1
  formed: C-O in OC1NC1F 102.9, H-O in O 118.6